Geometry (computed, gas phase, Å, at the energy minimum):

28
C8H17NOSi
H 0.2092 3.6102 -0.9348
C -2.1855 0.0080 1.2976
H 1.9887 -1.4621 -0.5628
H 1.2422 -2.7596 -1.6010
H -1.0157 -2.1601 -0.7858
C 1.1197 -1.8075 -1.1075
C 0.5844 3.0051 -1.7565
H -2.3439 0.7815 0.5463
H 1.8224 0.2877 1.3336
N 0.7682 0.5838 -1.7326
Si -0.4663 -0.6920 1.1499
H 1.7445 0.7521 -1.8936
C -0.2415 -2.0915 2.3716
C -0.2409 -1.4378 -0.5459
H -0.1916 -1.0316 -2.7114
H 1.6702 2.9557 -1.7032
O -1.2844 1.5211 -1.6083
H -0.4157 -1.7497 3.3932
H 0.6320 1.5387 0.9626
H 0.7456 0.8809 2.5934
C 0.8046 0.6269 1.5331
C -0.0764 1.6492 -1.6961
H -2.3486 0.4387 2.2871
H 0.2936 3.4904 -2.6861
H -0.9397 -2.9055 2.1705
C 0.2930 -0.7632 -1.7821
H 0.7690 -2.5005 2.3231
H -2.9369 -0.7688 1.1458
SMILES: CC(=O)N[C@H]1C[C@H]1[Si](C)(C)C

24
C9H7N5O2S
N 3.7578 -0.6273 -3.1735
H 3.8788 -1.7197 -0.8153
H -5.6390 1.7455 2.8748
C 2.1741 -0.5388 -1.4058
C -4.7652 1.5353 2.2809
C -1.4348 0.0836 1.5894
H 0.8924 -1.3774 2.0224
C -2.7484 0.7918 1.5376
N 2.4613 -1.6264 0.6887
H 2.0005 0.4460 -3.3613
H 4.8605 -0.5627 -4.6657
S -4.5946 2.0993 0.6869
O -1.0853 -0.5183 2.5867
N 0.9811 -0.0485 -1.0620
H -1.1353 0.7300 -0.3095
N -3.1200 1.4343 0.4428
C 0.5333 -0.3499 0.1534
C 2.6361 -0.1881 -2.7511
H -3.4715 0.3346 3.5705
C 1.2709 -1.1431 1.0418
C 2.9145 -1.3290 -0.5257
N -0.7175 0.1912 0.4366
O 4.0034 -0.1787 -4.4671
C -3.6534 0.8162 2.6247
SMILES: O=C(Nc1cncc(/C=N/O)n1)c1ccsn1